Conformers (computed, gas phase, atoms numbered as in the SMILES, hydrogens last, ±0.4 kJ/mol)

COC(=O)[C@@H](Nc1nnnn1C(F)(F)F)c1nnon1

conformer: shape | energy above the lowest (kJ/mol)
- 1: C1-O2-C3-O4 1°; O2-C3-C5-N6 171°; C3-C5-N6-C7 -69°; C5-N6-C7-N8 -17°; N10-N11-C12-F13 173° | 0.00
- 2: C1-O2-C3-O4 -2°; O2-C3-C5-N6 167°; C3-C5-N6-C7 180°; C5-N6-C7-N8 11°; N10-N11-C12-F13 -40° | 0.10
- 3: C1-O2-C3-O4 0°; O2-C3-C5-N6 -175°; C3-C5-N6-C7 -165°; C5-N6-C7-N8 -7°; N10-N11-C12-F13 69° | 1.20
- 4: C1-O2-C3-O4 1°; O2-C3-C5-N6 163°; C3-C5-N6-C7 -66°; C5-N6-C7-N8 -16°; N10-N11-C12-F13 162° | 1.42
- 5: C1-O2-C3-O4 0°; O2-C3-C5-N6 -28°; C3-C5-N6-C7 -177°; C5-N6-C7-N8 12°; N10-N11-C12-F13 -158° | 9.64

COC(=O)[C@@](O)(F)n1nnc(OC(F)(F)F)c1Br

- 1: C1-O2-C3-O4 5°; O2-C3-C5-O6 -170°; C3-C5-O6-H22 -1°; C3-C5-N8-N9 15°; N10-C11-O12-C13 3°; hydrogen bond O6-H···O4 2.01 Å | 0.00
- 2: C1-O2-C3-O4 1°; O2-C3-C5-O6 80°; C3-C5-O6-H22 -147°; C3-C5-N8-N9 132°; N10-C11-O12-C13 48°; hydrogen bond O6-H···N9 2.02 Å | 1.79
- 3: C1-O2-C3-O4 0°; O2-C3-C5-O6 79°; C3-C5-O6-H22 -148°; C3-C5-N8-N9 134°; N10-C11-O12-C13 -18°; hydrogen bond O6-H···N9 2.02 Å | 2.31
- 4: C1-O2-C3-O4 0°; O2-C3-C5-O6 78°; C3-C5-O6-H22 -148°; C3-C5-N8-N9 134°; N10-C11-O12-C13 2°; hydrogen bond O6-H···N9 2.02 Å | 2.45
- 5: C1-O2-C3-O4 0°; O2-C3-C5-O6 162°; C3-C5-O6-H22 21°; C3-C5-N8-N9 -120°; N10-C11-O12-C13 9°; hydrogen bond O6-H···O4 2.08 Å | 5.15